## Calculated proton affinities (isolated molecules, 298.15 K, ±0.5 kcal/mol)

### COc1ccc([N+](=O)[O-])o1

| ion formed | atom | proton affinity (kcal/mol) |
| --- | --- | --- |
| C[OH+]c1ccc([N+](=O)[O-])o1 | O | 165.7 |

### COc1ccc([SiH3])o1

| ion formed | atom | proton affinity (kcal/mol) |
| --- | --- | --- |
| C[OH+]c1ccc([SiH3])o1 | O | 178.3 |

### CP(C)(=O)c1ccc(F)o1

| ion formed | atom | proton affinity (kcal/mol) |
| --- | --- | --- |
| CP(C)(=[OH+])c1ccc(F)o1 | O | 217.6 |